One bond to hydrogen stretched or pressed, calculated positions (Å) and forces (eV/Å, ±0.009). Atoms in the order of the SMILES, hydrogens last

| molecule | bond | relaxed length (Å) | length (Å) | force on H, away from its neighbour (eV/Å) | energy above the relaxed shape (eV) |
| --- | --- | --- | --- | --- | --- |
| C=C[C@@H](C#N)O/C=C\OC | C8–H16 | 1.084 | 0.954 | 6.575 | 0.375 |

C=C[C@@H](C#N)O/C=C\OC:

19
positions, forces
C -1.722 2.106 -2.079 0.008 -0.001 0.040
C -1.317 2.036 -0.815 -0.001 -0.002 -0.048
C -0.534 0.902 -0.222 0.008 -0.002 0.011
C -0.150 -0.102 -1.232 -0.016 0.022 0.027
N 0.146 -0.894 -2.020 0.011 -0.020 -0.029
O 0.617 1.477 0.383 0.011 0.029 0.002
C 1.468 0.657 1.067 -0.127 0.022 -0.073
C 1.313 -0.605 1.473 -4.717 2.877 -3.026
O 0.177 -1.346 1.331 -0.203 -0.011 -0.072
C 0.445 -2.695 0.969 0.040 0.024 0.046
H -2.300 2.950 -2.424 -0.006 0.006 -0.003
H -1.492 1.328 -2.794 0.005 -0.006 -0.005
H -1.545 2.822 -0.108 -0.005 0.000 0.006
H -1.127 0.386 0.533 0.001 -0.005 0.002
H 2.387 1.169 1.304 0.013 0.001 0.003
H 2.039 -1.022 1.930 4.993 -2.905 3.141
H -0.501 -3.223 1.009 -0.012 -0.012 0.001
H 1.145 -3.146 1.675 -0.007 -0.016 -0.013
H 0.853 -2.743 -0.041 0.004 -0.003 -0.015